**Computed tautomeric equilibria (isolated molecules, 298.15 K, ±1.7 kJ/mol)**

tautomer A	tautomer B	ΔH (A to B) (kJ/mol)	ΔG (A to B) (kJ/mol)
CC(=O)C[Si](C)(C)C	C=C(O)C[Si](C)(C)C	55	56
CC(=O)C[Si](C)(C)C	CC(O)=C[Si](C)(C)C	49	50
CC(=O)CCC(=O)C#N	CC(=O)CC=C(O)C#N	31	29
CC(=O)CCC(=O)C#N	CC(O)=CC=C(O)C#N	50	54
CC(=O)CCC(=O)C#N	C=C(O)CCC(=O)C#N	54	54
CC(=O)CCC(=O)C#N	C=C(O)CC=C(O)C#N	72	77